Computed geometry and vibrations of C[S@@](=O)c1ccc([S@](C)=O)o1, C6H8O3S2 (gas phase, Å, at the energy minimum)

19
C[S@@](=O)c1ccc([S@](C)=O)o1
C -0.432 -0.220 -1.067
O -0.167 -0.018 0.248
C 1.044 -0.611 0.478
H 2.462 -1.695 -0.757
H -1.364 2.321 -0.472
O -1.922 0.068 -3.159
C 0.548 -0.931 -1.678
H 0.652 -1.022 4.046
C -1.564 2.122 -1.523
H 0.557 -1.223 -2.712
S 1.789 -0.463 2.071
O 1.931 0.969 2.401
S -1.969 0.382 -1.718
H -0.471 -0.393 2.809
H -0.696 2.339 -2.141
H -2.431 2.686 -1.860
H 0.141 -2.078 2.697
C 1.525 -1.176 -0.661
C 0.368 -1.057 2.998

Vibrational wavenumbers, cm⁻¹: 40, 53, 89, 98, 140, 183, 228, 232, 266, 298, 340, 350, 388, 402, 506, 529, 630, 667, 690, 698, 824, 888, 934, 945, 954, 958, 976, 978, 1022, 1117, 1127, 1134, 1190, 1226, 1330, 1333, 1361, 1454, 1456, 1469, 1471, 1510, 1599, 3045, 3050, 3155, 3159, 3163, 3165, 3264, 3280
Zero-point energy: 355 kJ/mol
Entropy at 298.15 K (vibrations below 60 cm^-1 counted as 60): 457.3 J/(mol K)
Rotational constants (GHz): 1.963, 0.443, 0.410